## Calculated enthalpies of isomers (isolated molecules, 298.15 K)

### C6H9NO2 (±0.19 kcal/mol)

isomer: relative enthalpy (kcal/mol)
CC(=O)O/C=C\C=C\N: 0.0
CC(=O)O/C=C\C=C/N: 0.3
CC(=O)O/C=C/C=C/N: 0.7
CC(=O)O/C=C/C=C\N: 0.9

### C15H16N2S (±0.8 kcal/mol)

Cc1ccc(NC(=S)NCc2ccccc2)cc1: 0.0
C=C[C@@H](N/C=C\c1ccc(N)cc1)c1cccs1: 37.5

### C9H10N2O3S (±0.7 kcal/mol)

COC(=O)NC(=S)NOc1ccccc1: 0.0
CS[C@@H](NC(=O)c1ccccc1)[N+](=O)[O-]: 25.1
Nc1ccc(CC(=O)SC[N+](=O)[O-])cc1: 28.8
NCOC(=S)Cc1ccc([N+](=O)[O-])cc1: 37.3
N=C(Cc1ccc([N+](=O)[O-])cc1)OCS: 37.7
Nc1ccc(CC(=S)OC[N+](=O)[O-])cc1: 41.4
Nc1ccc(COC(=S)C[N+](=O)[O-])cc1: 42.7
CSC[C@@H](N=O)c1ccc([N+](=O)[O-])cc1: 86.7

### C7H8FNO (±0.2 kcal/mol)

N#C[C@@H]1CC[C@@H](CF)C1=O: 0.0
N#C[C@@H]1CC[C@H](CF)C1=O: 0.9

### C9H12N4O2 (±0.2 kcal/mol)

O/N=C/[C@@H]1C[C@H](COc2cccnn2)N1: 0.0
O/N=C/[C@@H]1C[C@@H](COc2cccnn2)N1: 0.5
O/N=C\[C@@H]1C[C@@H](COc2cccnn2)N1: 0.8
O/N=C\[C@@H]1C[C@H](COc2cccnn2)N1: 1.8

### C12H20ClN3O3 (±0.3 kcal/mol)

NC(=O)N1CCC[C@@](Cl)(C(=O)N[C@@H]2CCCOC2)C1: 0.0
NC(=O)N1CCC[C@@](Cl)(C(=O)N[C@H]2CCCOC2)C1: 0.2